Calculated enthalpies of isomers of C11H13BrF3N3 (isolated molecules, 298.15 K, machine-learned potential, ±0.3 kcal/mol):

isomer	ΔH relative to the lowest isomer listed (kcal/mol)
C/C=C/[C@](C)(CBr)Nc1cnnc(C(F)(F)F)c1	0.0
C/C=C\[C@](C)(CBr)Nc1cnnc(C(F)(F)F)c1	2.3